Computed conformers (isolated molecules, atoms numbered as in the SMILES, hydrogens last, ±0.4 kJ/mol):

**CC(=O)N[C@]1(/C=C/[C@]23CCCCC[C@@H]2COCC3)CCOC1**

{"conformer": "1", "shape": "C1-C2-N4-C5 172°; C2-N4-C5-C6 70°; N4-C5-C6-C7 11°; C6-C7-C8-C9 -103°; C7 on C8 axial; C9 on C8 equatorial; C13 on C14 equatorial", "energy_above_the_lowest_kj_per_mol": 0.00}
{"conformer": "2", "shape": "C1-C2-N4-C5 -176°; C2-N4-C5-C6 179°; N4-C5-C6-C7 -153°; C6-C7-C8-C9 -19°; C7 on C8 axial; C9 on C8 equatorial; C13 on C14 equatorial", "energy_above_the_lowest_kj_per_mol": 2.97}
{"conformer": "3", "shape": "C1-C2-N4-C5 -177°; C2-N4-C5-C6 176°; N4-C5-C6-C7 -92°; C6-C7-C8-C9 -15°; C7 on C8 axial; C9 on C8 equatorial; C13 on C14 equatorial", "energy_above_the_lowest_kj_per_mol": 7.10}
{"conformer": "4", "shape": "C1-C2-N4-C5 170°; C2-N4-C5-C6 -70°; N4-C5-C6-C7 -3°; C6-C7-C8-C9 -98°; C7 on C8 axial; C9 on C8 equatorial; C13 on C14 equatorial", "energy_above_the_lowest_kj_per_mol": 8.44}
{"conformer": "5", "shape": "C1-C2-N4-C5 -177°; C2-N4-C5-C6 -180°; N4-C5-C6-C7 -78°; C6-C7-C8-C9 -18°; C7 on C8 axial; C9 on C8 equatorial; C13 on C14 equatorial", "energy_above_the_lowest_kj_per_mol": 8.65}

**CC(=O)N[C@]1(/C=C/[C@@]23CCCCC[C@@H]2COCC3)CCOC1**

{"conformer": "1", "shape": "C1-C2-N4-C5 175°; C2-N4-C5-C6 63°; N4-C5-C6-C7 -128°; C6-C7-C8-C9 -142°; C7 on C8 equatorial; C9 on C8 axial; C13 on C14 equatorial", "energy_above_the_lowest_kj_per_mol": 0.00}
{"conformer": "2", "shape": "C1-C2-N4-C5 177°; C2-N4-C5-C6 68°; N4-C5-C6-C7 -109°; C6-C7-C8-C9 106°; C7 on C8 axial; C9 on C8 equatorial; C13 on C14 axial", "energy_above_the_lowest_kj_per_mol": 0.11}
{"conformer": "3", "shape": "C1-C2-N4-C5 175°; C2-N4-C5-C6 60°; N4-C5-C6-C7 -172°; C6-C7-C8-C9 -107°; C7 on C8 axial; C9 on C8 equatorial; C13 on C14 axial", "energy_above_the_lowest_kj_per_mol": 4.77}
{"conformer": "4", "shape": "C1-C2-N4-C5 180°; C2-N4-C5-C6 67°; N4-C5-C6-C7 -105°; C6-C7-C8-C9 3°; C7 on C8 axial; C9 on C8 equatorial; C13 on C14 axial", "energy_above_the_lowest_kj_per_mol": 7.89}
{"conformer": "5", "shape": "C1-C2-N4-C5 178°; C2-N4-C5-C6 68°; N4-C5-C6-C7 -104°; C6-C7-C8-C9 -109°", "energy_above_the_lowest_kj_per_mol": 8.12}

**CC(=O)N[C@]1(/C=N/O)CCCNC1**

{"conformer": "1", "shape": "C1-C2-N4-C5 -177°; C2-N4-C5-C6 178°; N4-C5-C6-N7 -2°; C6-N7-O8-H19 179°; N4 on C5 equatorial; C6 on C5 axial", "energy_above_the_lowest_kj_per_mol": 0.00}
{"conformer": "2", "shape": "C1-C2-N4-C5 179°; C2-N4-C5-C6 -57°; N4-C5-C6-N7 -108°; C6-N7-O8-H19 -179°; N4 on C5 equatorial; C6 on C5 axial", "energy_above_the_lowest_kj_per_mol": 2.51}
{"conformer": "3", "shape": "C1-C2-N4-C5 -179°; C2-N4-C5-C6 -175°; N4-C5-C6-N7 3°; C6-N7-O8-H19 -179°; hydrogen bond N12-H···O3 2.10 Å", "energy_above_the_lowest_kj_per_mol": 7.46}
{"conformer": "4", "shape": "C1-C2-N4-C5 0°; C2-N4-C5-C6 -65°; N4-C5-C6-N7 128°; C6-N7-O8-H19 179°; N4 on C5 equatorial; C6 on C5 axial", "energy_above_the_lowest_kj_per_mol": 12.74}

**CC(=O)N[C@]1(/C=N\OC(=O)O)[C@H](C(F)(F)F)CC[C@@H](C)[C@H]1O**

{"conformer": "1", "shape": "C1-C2-N4-C5 163°; C2-N4-C5-C6 -48°; N4-C5-C6-N7 -28°; C6-N7-O8-C9 175°; N7-O8-C9-O10 -176°; N4 on C5 axial; C6 on C5 equatorial; C13 on C12 equatorial; C20 on C19 equatorial; O22 on C21 axial; hydrogen bond O11-H···N7 1.85 Å", "energy_above_the_lowest_kj_per_mol": 0.00}
{"conformer": "2", "shape": "C1-C2-N4-C5 163°; C2-N4-C5-C6 -51°; N4-C5-C6-N7 -30°; C6-N7-O8-C9 -172°; N7-O8-C9-O10 6°; N4 on C5 axial; C6 on C5 equatorial; C13 on C12 equatorial; C20 on C19 equatorial; O22 on C21 axial", "energy_above_the_lowest_kj_per_mol": 15.33}
{"conformer": "3", "shape": "C1-C2-N4-C5 163°; C2-N4-C5-C6 -50°; N4-C5-C6-N7 -28°; C6-N7-O8-C9 179°; N7-O8-C9-O10 -173°; N4 on C5 axial; C6 on C5 equatorial; C13 on C12 equatorial; C20 on C19 equatorial; O22 on C21 axial", "energy_above_the_lowest_kj_per_mol": 17.13}
{"conformer": "4", "shape": "C1-C2-N4-C5 177°; C2-N4-C5-C6 -60°; N4-C5-C6-N7 -155°; C6-N7-O8-C9 170°; N7-O8-C9-O10 1°; N4 on C5 axial; C6 on C5 equatorial; C13 on C12 equatorial; C20 on C19 equatorial; O22 on C21 axial", "energy_above_the_lowest_kj_per_mol": 18.21}
{"conformer": "5", "shape": "C1-C2-N4-C5 169°; C2-N4-C5-C6 -51°; N4-C5-C6-N7 -34°; C6-N7-O8-C9 176°; N7-O8-C9-O10 -14°; N4 on C5 axial; C6 on C5 equatorial; C13 on C12 equatorial; C20 on C19 equatorial; O22 on C21 axial", "energy_above_the_lowest_kj_per_mol": 29.22}

**CC(=O)N[C@]1(/C=N\OC(=O)O)[C@@H](O)[C@H](C)CC[C@H]1C(F)(F)F**

{"conformer": "1", "shape": "C1-C2-N4-C5 -160°; C2-N4-C5-C6 45°; N4-C5-C6-N7 33°; C6-N7-O8-C9 172°; N7-O8-C9-O10 -6°; N4 on C5 equatorial; C6 on C5 axial; O13 on C12 equatorial; C15 on C14 equatorial; C19 on C18 equatorial; hydrogen bond O13-H···O3 1.70 Å", "energy_above_the_lowest_kj_per_mol": 0.00}
{"conformer": "2", "shape": "C1-C2-N4-C5 168°; C2-N4-C5-C6 -48°; N4-C5-C6-N7 -48°; C6-N7-O8-C9 178°; N7-O8-C9-O10 -178°; N4 on C5 axial; C6 on C5 equatorial; O13 on C12 axial; C15 on C14 axial; C19 on C18 axial; hydrogen bond O11-H···N7 1.85 Å", "energy_above_the_lowest_kj_per_mol": 19.82}
{"conformer": "3", "shape": "C1-C2-N4-C5 -166°; C2-N4-C5-C6 63°; N4-C5-C6-N7 45°; C6-N7-O8-C9 172°; N7-O8-C9-O10 -1°; hydrogen bond O13-H···O3 1.77 Å", "energy_above_the_lowest_kj_per_mol": 24.27}

**CC(=O)N[C@]1(/C=N/c2cnon2)[C@H](NCO)CCCN1C(C)=O**

{"conformer": "1", "shape": "C1-C2-N4-C5 174°; C2-N4-C5-C6 -167°; N4-C5-C6-N7 -29°; C6-N7-C8-C9 -142°; C5-C13-N14-C15 -88°", "energy_above_the_lowest_kj_per_mol": 0.00}
{"conformer": "2", "shape": "C1-C2-N4-C5 178°; C2-N4-C5-C6 -171°; N4-C5-C6-N7 -26°; C6-N7-C8-C9 32°; C5-C13-N14-C15 135°", "energy_above_the_lowest_kj_per_mol": 0.91}
{"conformer": "3", "shape": "C1-C2-N4-C5 -15°; C2-N4-C5-C6 -67°; N4-C5-C6-N7 -143°; C6-N7-C8-C9 37°; C5-C13-N14-C15 88°; hydrogen bond N4-H···N14 2.15 Å; hydrogen bond O16-H···N7 2.25 Å", "energy_above_the_lowest_kj_per_mol": 6.21}
{"conformer": "4", "shape": "C1-C2-N4-C5 179°; C2-N4-C5-C6 -175°; N4-C5-C6-N7 -23°; C6-N7-C8-C9 -153°; C5-C13-N14-C15 136°; hydrogen bond N4-H···N7 2.10 Å", "energy_above_the_lowest_kj_per_mol": 11.81}
{"conformer": "5", "shape": "C1-C2-N4-C5 -164°; C2-N4-C5-C6 109°; N4-C5-C6-N7 32°; C6-N7-C8-C9 -139°; C5-C13-N14-C15 139°; hydrogen bond N14-H···O3 2.05 Å", "energy_above_the_lowest_kj_per_mol": 12.94}